Calculated positions (Å), relaxed molecules. Atoms in the order of the SMILES, hydrogens last

atom  x (Å)   y (Å)   z (Å)
C1    -4.218  -0.057  0.465
C2    -2.983  -0.133  -0.059
C3    -2.772  -0.414  -1.518
C4    -1.819  0.059   0.793
C5    -0.536  0.005   0.380
C6    0.581   0.215   1.270
C7    1.890   0.175   0.923
C8    2.423   -0.112  -0.388
C9    3.733   -0.047  -0.706
N10   4.773   0.270   0.155
H11   -5.097  -0.194  -0.147
H12   -4.366  0.144   1.517
H13   -2.221  0.397   -1.995
H14   -2.192  -1.327  -1.659
H15   -3.725  -0.530  -2.027
H16   -2.019  0.266   1.840
H17   -0.327  -0.200  -0.662
H18   0.335   0.427   2.303
H19   2.603   0.358   1.719
H20   1.749   -0.413  -1.175
H21   4.051   -0.312  -1.704
H22   4.528   0.811   0.966
H23   5.603   0.614   -0.293

Bonds of each atom but hydrogen, with their lengths:
C1: C2 1.344, H11 1.080, H12 1.081
C2: C1 1.344, C3 1.501, C4 1.455
C3: C2 1.501, H13 1.090, H14 1.091, H15 1.087
C4: C2 1.455, C5 1.349, H16 1.086
C5: C4 1.349, C6 1.444, H17 1.082
C6: C5 1.444, C7 1.355, H18 1.083
C7: C6 1.355, C8 1.444, H19 1.084
C8: C7 1.444, C9 1.350, H20 1.079
C9: C8 1.350, N10 1.387, H21 1.080
N10: C9 1.387, H22 1.005, H23 1.004

Double bonds: C1=C2, C4=C5, C6=C7, C8=C9

C4=C5 E: C2 and C6 on opposite sides
C6=C7 Z: C5 and C8 on the same side
C8=C9 Z: C7 and N10 on the same side

SMILES: C=C(C)/C=C/C=C\C=C/N


atom  x (Å)   y (Å)   z (Å)
O1    0.015   0.459   0.890
C2    -0.469  -0.352  0.120
C3    -0.255  -0.401  -1.334
C4    0.668   0.328   -1.977
C5    1.630   1.312   -1.355
O6    0.992   2.441   -0.799
O7    -1.280  -1.332  0.530
C8    -1.570  -1.304  1.944
O9    -0.467  -1.605  2.711
H10   -0.887  -1.089  -1.875
H11   0.732   0.193   -3.049
H12   2.236   0.794   -0.606
H13   2.299   1.686   -2.125
H14   0.536   2.114   -0.015
H15   -2.306  -2.086  2.084
H16   -1.981  -0.321  2.170
H17   0.109   -0.834  2.685

Bonds of each atom but hydrogen, with their lengths:
O1: C2 1.219
C2: O1 1.219, C3 1.470, O7 1.336
C3: C2 1.470, C4 1.340, H10 1.080
C4: C3 1.340, C5 1.510, H11 1.082
C5: C4 1.510, O6 1.411, H12 1.094, H13 1.086
O6: C5 1.411, H14 0.964
O7: C2 1.336, C8 1.444
C8: O7 1.444, O9 1.377, H15 1.083, H16 1.089
O9: C8 1.377, H17 0.963

Double bonds: O1=C2, C3=C4

C3=C4 Z: C2 and C5 on the same side

SMILES: O=C(/C=C\CO)OCO


atom  x (Å)   y (Å)   z (Å)
C1    -1.542  -2.475  0.637
C2    -1.573  -1.237  0.150
C3    -1.326  -0.927  -1.288
S4    0.292   -0.109  -1.563
C5    0.130   1.292   -0.517
C6    1.147   1.809   0.178
C7    2.534   1.254   0.266
O8    2.985   1.192   1.606
C9    2.313   0.189   2.340
C10   -2.392  -0.037  -1.877
O11   -2.950  0.851   -1.287
O12   -2.636  -0.334  -3.165
H13   -1.712  -2.666  1.687
H14   -1.343  -3.328  0.002
H15   -1.776  -0.390  0.792
H16   -1.251  -1.837  -1.881
H17   -0.842  1.770   -0.521
H18   0.969   2.719   0.739
H19   2.579   0.263   -0.198
H20   3.236   1.907   -0.251
H21   2.736   0.191   3.341
H22   1.240   0.384   2.400
H23   2.462   -0.794  1.885
H24   -3.284  0.311   -3.477

Bonds of each atom but hydrogen, with their lengths:
C1: C2 1.331, H13 1.081, H14 1.082
C2: C1 1.331, C3 1.492, H15 1.082
C3: C2 1.492, S4 1.834, C10 1.508, H16 1.089
S4: C3 1.834, C5 1.756
C5: S4 1.756, C6 1.336, H17 1.083
C6: C5 1.336, C7 1.497, H18 1.084
C7: C6 1.497, O8 1.415, H19 1.095, H20 1.089
O8: C7 1.415, C9 1.413
C9: O8 1.413, H21 1.087, H22 1.092, H23 1.093
C10: C3 1.508, O11 1.203, O12 1.344
O11: C10 1.203
O12: C10 1.344, H24 0.966

Double bonds: C1=C2, C5=C6, C10=O11

C3 [C@H]: H16, S4, C10 anticlockwise seen from C2
C5=C6 Z: S4 and C7 on the same side

SMILES: C=C[C@H](S/C=C\COC)C(=O)O